**Isomers of C8H14FNO, calculated (gas phase, 298.15 K, machine-learned potential, ±0.2 kcal/mol)**

isomer: relative enthalpy (kcal/mol)
CN(C)[C@H]1CC[C@@H](CF)C1=O: 0.5
CN(C)[C@H]1CC[C@H](CF)C1=O: 0.0